**Bond strengths, calculated (isolated molecules, 298.15 K, ±0.02 eV)**

**CN(C)c1ccc([N+](=O)[O-])nn1**

| bond | radicals formed | bond dissociation enthalpy (eV) |
| --- | --- | --- |
| C-H | CN(C)c1c[c]c([N+](=O)[O-])nn1 + [H] (hydrogen atom) | 4.921 |
| C-H | CN(C)c1[c]cc([N+](=O)[O-])nn1 + [H] (hydrogen atom) | 4.775 |
| C-N | C[N]C + O=[N+]([O-])c1cc[c]nn1 | 4.405 |
| C-H | [CH2]N(C)c1ccc([N+](=O)[O-])nn1 + [H] (hydrogen atom) | 3.972 |
| C-N | [CH3] (methyl radical) + C[N]c1ccc([N+](=O)[O-])nn1 | 3.394 |
| C-N | CN(C)c1cc[c]nn1 + O=[N+][O-] | 2.954 |

**CS(=O)(=O)C(N)C(=O)NCC(N)=O**

| bond | radicals formed | bond dissociation enthalpy (eV) |
| --- | --- | --- |
| N-H | CS(=O)(=O)C(N)C(=O)NCC([NH])=O + [H] (hydrogen atom) | 4.910 |
| N-H | CS(=O)(=O)C(N)C(=O)[N]CC(N)=O + [H] (hydrogen atom) | 4.775 |
| C-H | [CH2]S(=O)(=O)C(N)C(=O)NCC(N)=O + [H] (hydrogen atom) | 4.524 |
| C-N | CS(=O)(=O)C(N)[C]=O + [NH]CC(N)=O | 4.445 |
| N-H | CS(=O)(=O)C([NH])C(=O)NCC(N)=O + [H] (hydrogen atom) | 4.411 |
| C-N | CS(=O)(=O)C(N)C(=O)NC[C]=O + [NH2] (amino radical) | 4.347 |
| C-N | CS(=O)(=O)C(N)C([NH])=O + [CH2]C(N)=O | 4.243 |
| C-N | CS(=O)(=O)[CH]C(=O)NCC(N)=O + [NH2] (amino radical) | 3.874 |
| C-H | CS(=O)(=O)C(N)C(=O)N[CH]C(N)=O + [H] (hydrogen atom) | 3.865 |
| C-C | [CH2]NC(=O)C(N)S(C)(=O)=O + N[C]=O | 3.579 |
| C-H | CS(=O)(=O)[C](N)C(=O)NCC(N)=O + [H] (hydrogen atom) | 3.541 |
| C-C | CS(=O)(=O)[CH]N + NC(=O)CN[C]=O | 3.511 |
| C-S | [CH3] (methyl radical) + NC(=O)CNC(=O)C(N)[S](=O)=O | 3.139 |
| C-S | C[S](=O)=O + N[CH]C(=O)NCC(N)=O | 2.599 |

**CC(=O)CC(=O)Nc1ccccc1**

| bond | radicals formed | bond dissociation enthalpy (eV) |
| --- | --- | --- |
| C-H | CC(=O)CC(=O)Nc1[c]cccc1 + [H] (hydrogen atom) | 4.915 |
| C-H | CC(=O)CC(=O)Nc1cc[c]cc1 + [H] (hydrogen atom) | 4.915 |
| C-N | CC(=O)CC([NH])=O + [c]1ccccc1 (phenyl radical) | 4.883 |
| C-H | CC(=O)CC(=O)Nc1c[c]ccc1 + [H] (hydrogen atom) | 4.879 |
| N-H | CC(=O)CC(=O)[N]c1ccccc1 + [H] (hydrogen atom) | 4.281 |
| C-H | [CH2]C(=O)CC(=O)Nc1ccccc1 + [H] (hydrogen atom) | 4.170 |
| C-H | CC(=O)[CH]C(=O)Nc1ccccc1 + [H] (hydrogen atom) | 3.918 |
| C-C | [CH3] (methyl radical) + O=[C]CC(=O)Nc1ccccc1 | 3.755 |
| C-N | CC(=O)C[C]=O + [NH]c1ccccc1 | 3.745 |
| C-C | [CH2]C(C)=O + O=[C]Nc1ccccc1 | 3.601 |
| C-C | C[C]=O (acetyl radical) + [CH2]C(=O)Nc1ccccc1 | 3.514 |

**COc1cccc(CCF)c1**

| bond | radicals formed | bond dissociation enthalpy (eV) |
| --- | --- | --- |
| C-H | COc1cc[c]c(CCF)c1 + [H] (hydrogen atom) | 4.932 |
| C-F | [CH2]Cc1cccc(OC)c1 + [F] (fluorine atom) | 4.919 |
| C-H | COc1[c]ccc(CCF)c1 + [H] (hydrogen atom) | 4.895 |
| C-H | COc1[c]c(CCF)ccc1 + [H] (hydrogen atom) | 4.886 |
| C-H | COc1c[c]cc(CCF)c1 + [H] (hydrogen atom) | 4.878 |
| C-C | COc1c[c]ccc1 + [CH2]CF | 4.489 |
| C-O | C[O] (methoxy radical) + FCCc1c[c]ccc1 | 4.417 |
| C-H | COc1cccc(C[CH]F)c1 + [H] (hydrogen atom) | 4.330 |
| C-H | [CH2]Oc1cccc(CCF)c1 + [H] (hydrogen atom) | 4.236 |
| C-H | COc1cccc([CH]CF)c1 + [H] (hydrogen atom) | 3.871 |
| C-C | [CH2]c1cccc(OC)c1 + [CH2]F | 3.463 |
| C-O | [CH3] (methyl radical) + [O]c1cccc(CCF)c1 | 2.826 |

**CC(=O)NC=NOC(=O)COC(C)=O**

| bond | radicals formed | bond dissociation enthalpy (eV) |
| --- | --- | --- |
| C-H | CC(=O)N[C]=NOC(=O)COC(C)=O + [H] (hydrogen atom) | 4.881 |
| C-N | CC([NH])=O + [CH]=NOC(=O)COC(C)=O | 4.848 |
| N-H | CC(=O)[N]C=NOC(=O)COC(C)=O + [H] (hydrogen atom) | 4.582 |
| C-O | CC(=O)NC=NOC(=O)C[O] + C[C]=O (acetyl radical) | 4.467 |
| C-H | [CH2]C(=O)OCC(=O)ON=CNC(C)=O + [H] (hydrogen atom) | 4.283 |
| C-H | [CH2]C(=O)NC=NOC(=O)COC(C)=O + [H] (hydrogen atom) | 4.242 |
| C-C | CC(=O)NC=NOC(=O)CO[C]=O + [CH3] (methyl radical) | 4.218 |
| C-H | CC(=O)NC=NOC(=O)[CH]OC(C)=O + [H] (hydrogen atom) | 4.183 |
| C-C | [CH3] (methyl radical) + CC(=O)OCC(=O)ON=CN[C]=O | 3.981 |
| C-C | CC(=O)NC=NO[C]=O + [CH2]OC(C)=O | 3.946 |
| C-N | C[C]=O (acetyl radical) + CC(=O)OCC(=O)ON=C[NH] | 3.872 |
| C-O | [CH2]C(=O)ON=CNC(C)=O + CC([O])=O | 3.643 |
| C-O | CC(=O)NC=N[O] + CC(=O)OC[C]=O | 3.473 |
| N-O | CC(=O)NC=[N] + CC(=O)OCC([O])=O | 2.561 |

**O=C1CC(S)CCN1S**

| bond | radicals formed | bond dissociation enthalpy (eV) |
| --- | --- | --- |
| C-H | O=C1CC(S)[CH]CN1S + [H] (hydrogen atom) | 4.282 |
| C-H | O=C1[CH]C(S)CCN1S + [H] (hydrogen atom) | 4.061 |
| C-H | O=C1C[C](S)CCN1S + [H] (hydrogen atom) | 4.053 |
| C-H | O=C1CC(S)C[CH]N1S + [H] (hydrogen atom) | 3.984 |
| S-H | O=C1CC([S])CCN1S + [H] (hydrogen atom) | 3.817 |
| S-H | O=C1CC(S)CCN1[S] + [H] (hydrogen atom) | 3.297 |
| C-S | O=C1C[CH]CCN1S + [SH] (sulfanyl radical) | 3.205 |
| N-S | O=C1CC(S)CC[N]1 + [SH] (sulfanyl radical) | 2.990 |

**c1c[nH]c(-c2ccco2)c1**

| bond | radicals formed | bond dissociation enthalpy (eV) |
| --- | --- | --- |
| C-C | [c]1ccc[nH]1 + [c]1ccco1 | 5.880 |
| C-H | [c]1ccoc1-c1ccc[nH]1 + [H] (hydrogen atom) | 5.217 |
| C-H | [c]1ccc(-c2ccc[nH]2)o1 + [H] (hydrogen atom) | 5.214 |
| C-H | [c]1ccc(-c2ccco2)[nH]1 + [H] (hydrogen atom) | 5.209 |
| C-H | [c]1coc(-c2ccc[nH]2)c1 + [H] (hydrogen atom) | 5.197 |
| C-H | [c]1cc[nH]c1-c1ccco1 + [H] (hydrogen atom) | 5.187 |
| C-H | [c]1c[nH]c(-c2ccco2)c1 + [H] (hydrogen atom) | 5.185 |
| N-H | C1=C[N]C(c2ccco2)=C1 + [H] (hydrogen atom) | 3.763 |